Distorted molecules, calculated positions (Å) and forces (eV/Å, ±0.009). Atoms in the order of the SMILES, hydrogens last

CC(C)[C@@H](C#N)Cc1ccc(N)cc1:

Energy above the relaxed shape: 0.68 eV

atom x y z Fx Fy Fz
C1 -0.92 0.25 3.11 0.01 0.01 -0.01
C2 -1.09 0.12 1.60 0.00 0.01 0.01
C3 -2.51 0.50 1.18 0.01 0.03 0.00
C4 -0.70 -1.29 1.14 -0.01 0.00 -0.02
C5 -1.61 -2.29 1.72 -0.07 -0.07 0.04
N6 -2.34 -3.07 2.17 0.07 0.06 -0.04
C7 -0.66 -1.47 -0.39 -0.23 0.09 -0.03
C8 0.35 -0.57 -1.04 1.70 -1.42 0.87
C9 -0.04 0.55 -1.77 0.41 -0.20 0.13
C10 0.89 1.40 -2.35 0.07 0.03 -0.02
C11 2.26 1.15 -2.21 -0.32 -0.31 0.19
N12 3.21 2.03 -2.74 0.10 -0.01 0.03
C13 2.66 0.03 -1.48 -0.50 -2.05 1.34
C14 1.75 -0.92 -0.85 -3.29 8.98 -5.70
H15 -1.61 -0.42 3.63 0.00 0.00 0.01
H16 -1.13 1.27 3.43 0.00 0.00 0.00
H17 0.09 0.00 3.42 0.00 -0.01 0.00
H18 -0.39 0.80 1.11 0.00 -0.01 0.01
H19 -2.63 0.50 0.10 0.00 -0.01 0.00
H20 -2.74 1.50 1.54 0.01 -0.02 0.00
H21 -3.23 -0.19 1.61 -0.01 -0.01 0.00
H22 0.30 -1.51 1.53 -0.01 0.00 0.00
H23 -0.42 -2.52 -0.61 -0.01 0.00 0.00
H24 -1.65 -1.29 -0.81 -0.05 -0.03 0.03
H25 -1.10 0.77 -1.90 0.02 -0.07 0.04
H26 0.57 2.27 -2.91 -0.01 0.00 0.00
H27 4.10 1.60 -2.93 -0.02 0.01 0.01
H28 2.88 2.56 -3.53 -0.02 -0.02 0.00
H29 3.71 -0.19 -1.37 0.16 0.17 -0.12
H30 2.05 -1.69 -0.36 2.00 -5.16 3.25

CC[C@@H](Cl)c1ccncc1:

Energy above the relaxed shape: 6.60 eV

atom x y z Fx Fy Fz
C1 -0.64 2.09 -0.14 -8.99 0.29 4.68
C2 0.30 1.80 0.98 -1.04 -1.56 -0.59
C3 1.21 0.90 0.32 1.14 -6.68 1.11
Cl4 2.66 0.37 1.44 -0.91 0.47 -0.32
C5 0.39 -0.66 0.01 9.77 16.52 -17.81
C6 0.08 -1.37 0.83 -7.06 -10.90 15.09
C7 -0.71 -2.42 0.42 -2.07 -6.37 0.60
N8 -0.89 -2.90 -0.80 0.56 2.97 1.02
C9 -0.34 -1.99 -1.73 -4.88 -8.52 -5.19
C10 0.37 -1.00 -1.51 3.48 7.28 5.11
H11 -0.41 2.60 -0.98 1.54 1.32 -2.89
H12 -1.58 2.96 0.38 2.76 -1.96 -1.36
H13 -1.56 1.31 -0.32 3.02 1.35 0.09
H14 0.80 2.63 1.31 1.16 2.36 0.78
H15 -0.15 1.31 1.88 0.04 0.33 -0.94
H16 1.78 1.01 -0.55 -0.10 1.30 -0.97
H17 0.03 -1.10 1.87 0.39 -0.15 0.53
H18 -1.17 -3.17 1.15 0.71 1.51 -0.52
H19 -0.62 -2.40 -2.79 0.92 1.14 1.67
H20 0.83 -0.25 -2.16 -0.42 -0.68 -0.07

NC(=O)C[C@@H](S)C(=O)O:

Energy above the relaxed shape: 8.10 eV

atom x y z Fx Fy Fz
N1 1.31 -2.40 0.69 -9.18 3.24 -1.95
C2 0.39 -1.59 -0.10 10.27 1.41 35.56
O3 0.10 -1.47 -1.04 -8.88 0.44 -33.38
C4 -0.06 -0.35 0.88 0.33 1.67 -1.13
C5 -1.06 0.67 -0.06 0.03 -5.33 5.20
S6 -1.89 1.79 0.95 -0.45 1.84 1.38
C7 -0.21 1.22 -0.93 10.66 6.60 -5.15
O8 1.15 1.58 -0.70 -7.84 -2.09 -1.43
O9 -0.81 1.58 -2.11 4.04 2.30 -1.61
H10 1.58 -2.13 1.51 1.93 1.92 5.20
H11 1.76 -2.84 0.10 6.46 -5.97 -6.01
H12 -0.77 -0.78 1.51 -1.01 -0.51 1.95
H13 0.81 0.28 1.44 -2.28 -1.59 -1.51
H14 -1.81 0.14 -0.61 -0.41 -0.65 0.01
H15 -0.78 2.38 1.46 -0.56 -0.28 -0.23
H16 -0.04 2.22 -2.73 -3.10 -3.00 3.08

O=CC[C@@H](Cc1ccccc1)[C@H]1CO1:

Energy above the relaxed shape: 0.68 eV

atom x y z Fx Fy Fz
O1 2.50 1.42 2.06 -0.48 -0.91 -0.07
C2 2.19 0.24 2.03 0.97 -0.41 0.23
C3 0.81 -0.33 1.74 0.17 2.03 0.59
C4 -0.19 0.75 1.26 0.17 -0.19 2.18
C5 0.14 1.35 -0.08 0.85 1.07 0.24
C6 0.24 0.35 -1.16 -0.72 0.17 -0.66
C7 -0.90 -0.08 -1.84 -1.30 -0.30 -0.55
C8 -0.82 -1.07 -2.86 2.24 1.11 1.17
C9 0.47 -1.58 -3.22 -1.24 2.24 2.10
C10 1.62 -1.08 -2.55 -4.03 0.19 -0.03
C11 1.46 -0.13 -1.55 2.40 -0.52 0.16
C12 -1.55 0.15 1.31 -0.06 -0.35 -0.69
C13 -2.53 0.42 2.34 -0.62 -1.98 3.34
O14 -2.62 1.08 1.16 -0.58 1.34 -1.80
H15 2.98 -0.56 2.25 -0.72 0.79 -0.20
H16 0.50 -0.81 2.68 -0.15 0.05 -0.13
H17 0.90 -1.08 1.00 0.24 -1.13 -0.85
H18 -0.17 1.57 2.03 -0.01 -0.49 -0.59
H19 -0.62 2.09 -0.29 -0.48 0.15 -0.17
H20 1.07 1.94 0.02 -0.30 -0.48 -0.12
H21 -1.89 0.41 -1.57 1.17 -0.81 -0.41
H22 -1.70 -1.37 -3.38 -0.58 -0.33 -0.37
H23 0.48 -2.27 -3.99 0.52 -1.26 -1.24
H24 2.52 -1.48 -2.79 2.67 -0.84 -0.62
H25 2.39 0.21 -1.03 -0.97 -0.11 -0.39
H26 -1.71 -0.74 0.72 0.10 -0.14 -0.12
H27 -2.20 0.95 3.23 -0.09 0.28 -0.35
H28 -3.31 -0.35 2.60 0.81 0.84 -0.63

NC(=O)N(C(N)=O)C(=O)O:

Energy above the relaxed shape: 0.32 eV

atom x y z Fx Fy Fz
N1 -1.48 -1.01 -1.37 -0.42 -1.20 -2.59
C2 -0.27 -0.56 -1.11 0.95 -0.52 0.45
O3 0.70 -0.81 -1.83 -1.03 0.60 0.67
N4 -0.16 0.12 0.17 1.76 0.39 -0.21
C5 1.18 0.40 0.69 0.13 -0.15 -0.12
N6 2.25 -0.04 0.01 -3.98 -0.93 -1.97
O7 1.31 0.99 1.77 0.02 -0.15 -0.32
C8 -1.29 0.57 0.90 -2.40 -0.07 0.80
O9 -2.44 0.32 0.53 1.73 0.53 0.48
O10 -1.09 1.24 2.05 0.27 -0.83 -1.67
H11 -1.56 -1.47 -2.31 0.01 0.66 1.47
H12 -2.29 -0.74 -0.83 -0.11 0.24 0.26
H13 3.09 0.18 0.37 2.99 0.82 1.36
H14 2.10 -0.43 -0.94 0.11 0.36 0.96
H15 -0.09 1.26 2.14 -0.03 0.25 0.42

CC(=O)[C@@H]1CCC=C1N(C)C:

Energy above the relaxed shape: 0.25 eV

atom x y z Fx Fy Fz
C1 2.09 -1.22 0.64 -0.01 0.03 -0.01
C2 1.97 0.07 -0.13 0.03 -0.02 0.01
O3 2.81 0.41 -0.94 -0.02 0.00 0.00
C4 0.75 0.93 0.13 -0.02 0.01 0.03
C5 0.66 1.44 1.59 0.04 -0.03 -0.01
C6 -0.44 0.60 2.28 -0.01 0.00 0.01
C7 -1.18 -0.02 1.13 -0.01 0.01 0.02
C8 -0.53 0.13 -0.03 -0.04 -0.11 0.00
N9 -0.81 -0.46 -1.26 0.80 0.53 -0.08
C10 -0.47 0.37 -2.45 -5.66 -2.12 -0.41
C11 -2.07 -1.18 -1.31 0.08 0.20 -0.29
H12 3.09 -1.61 0.55 0.01 -0.01 -0.01
H13 1.82 -1.08 1.69 0.00 0.00 0.01
H14 1.37 -1.93 0.22 0.00 0.00 0.00
H15 0.81 1.76 -0.57 0.00 0.00 0.01
H16 1.62 1.38 2.10 -0.03 0.00 -0.01
H17 0.37 2.49 1.57 -0.01 0.02 0.00
H18 -1.07 1.23 2.91 0.00 0.00 0.01
H19 -0.01 -0.16 2.94 0.00 0.00 0.00
H20 -2.09 -0.58 1.26 0.01 0.00 0.00
H21 -1.25 1.18 -2.55 0.93 -0.33 0.05
H22 -0.66 -0.30 -3.32 0.52 0.59 0.52
H23 0.46 0.72 -2.44 3.37 1.19 0.14
H24 -2.93 -0.52 -1.17 0.00 0.00 0.00
H25 -2.09 -1.94 -0.54 0.05 0.02 0.01
H26 -2.15 -1.67 -2.28 -0.01 0.00 0.00